# Computed electron affinities of radicals (isolated molecules, 298.15 K, machine-learned potential, ±3 kJ/mol)

radical: anion, electron affinity (kJ/mol)
- [CH2]C(=O)NN1CCOC(Cc2ccccc2)C1: [CH2-]C(=O)NN1CCOC(Cc2ccccc2)C1, 170.6
- CC(=O)[N]N1CCOC(Cc2ccccc2)C1: CC(=O)[N-]N1CCOC(Cc2ccccc2)C1, 198.8
- COc1ccc(CC(=O)OP([O])(=O)O)cc1: COc1ccc(CC(=O)OP(=O)([O-])O)cc1, 459.4
- COCC([O])CC(C)(C)C: COCC([O-])CC(C)(C)C, 212.2
- [C]#CCOC(=O)c1cccc(C(F)(F)F)c1: [C-]#CCOC(=O)c1cccc(C(F)(F)F)c1, 340.3